## Computed reaction enthalpies from bond strengths (gas phase, 298.15 K, bond dissociation enthalpies in kcal/mol, from a machine-learned potential, ±0.5 kcal/mol)

CCc1ccc(N)o1 + ClCl → CCc1ccc(Cl)o1 + NCl: ΔH 5.7 kcal/mol
  broken: C-N in CCc1ccc(N)o1 110.4, Cl-Cl in ClCl 57.8
  formed: C-Cl in CCc1ccc(Cl)o1 101.2, N-Cl in NCl 61.3

COc1ccc(-c2ccon2)cc1 + [H][H] → c1cnoc1 + COc1ccccc1: ΔH -2.0 kcal/mol
  broken: C-C in COc1ccc(-c2ccon2)cc1 124.8, H-H in [H][H] 104.1
  formed: C-H in c1cnoc1 117.2, C-H in COc1ccccc1 113.7

CC(=O)Nc1nnns1 + CCl → CNc1nnns1 + CC(=O)Cl: ΔH 10.1 kcal/mol
  broken: N-C in CC(=O)Nc1nnns1 90.6, C-Cl in CCl 83.6
  formed: N-C in CNc1nnns1 79.9, C-Cl in CC(=O)Cl 84.2

CC(C)(C)c1conn1 + CCl → CC(C)(C)C + Clc1conn1: ΔH 6.9 kcal/mol
  broken: C-C in CC(C)(C)c1conn1 111.4, C-Cl in CCl 83.6
  formed: C-C in CC(C)(C)C 87.6, C-Cl in Clc1conn1 100.5